A relaxed molecule, computed positions (Å). Atoms in the order of the SMILES, hydrogens last

atom x y z
C1 3.713 0.543 -1.121
C2 2.559 0.634 -0.787
C3 1.165 0.709 -0.344
C4 1.142 0.835 1.187
O5 -0.112 1.225 1.690
C6 0.399 -0.499 -0.908
C7 -1.110 -0.474 -0.764
O8 -1.488 -0.845 0.554
C9 -2.894 -0.882 0.697
H10 4.728 0.473 -1.426
H11 0.723 1.626 -0.746
H12 1.852 1.607 1.479
H13 1.476 -0.111 1.625
H14 -0.717 0.488 1.527
H15 0.619 -0.559 -1.975
H16 0.781 -1.416 -0.456
H17 -1.554 -1.186 -1.467
H18 -1.508 0.521 -0.994
H19 -3.108 -1.167 1.722
H20 -3.335 0.097 0.491
H21 -3.330 -1.618 0.017

Bonds of each atom but hydrogen, with their lengths:
C1: C2 1.205, H10 1.062
C2: C1 1.205, C3 1.465
C3: C2 1.465, C4 1.536, C6 1.538, H11 1.094
C4: C3 1.536, O5 1.406, H12 1.089, H13 1.095
O5: C4 1.406, H14 0.967
C6: C3 1.538, C7 1.516, H15 1.091, H16 1.091
C7: C6 1.516, O8 1.420, H17 1.095, H18 1.096
O8: C7 1.420, C9 1.414
C9: O8 1.414, H19 1.085, H20 1.093, H21 1.093

Triple bond: C1#C2

SMILES: C#C[C@H](CO)CCOC